Bond dissociation enthalpy by substituent, computed (isolated molecules, 298.15 K, ±0.6 kcal/mol)

substituent: molecule | product | bond dissociation enthalpy (kcal/mol)
tert-butyl: CCc1nc2ccc(C(C)(C)C)cc2[nH]1 | CCc1nc2c[c]c(C(C)(C)C)cc2[nH]1 + [H] | 111.6
acetyl: CCc1nc2ccc(C(C)=O)cc2[nH]1 | CCc1nc2c[c]c(C(C)=O)cc2[nH]1 + [H] | 112.1
bromo: CCc1nc2ccc(Br)cc2[nH]1 | CCc1nc2c[c]c(Br)cc2[nH]1 + [H] | 114.2
carbamoyl: CCc1nc2ccc(C(N)=O)cc2[nH]1 | CCc1nc2c[c]c(C(N)=O)cc2[nH]1 + [H] | 111.0
mercapto: CCc1nc2ccc(S)cc2[nH]1 | CCc1nc2c[c]c(S)cc2[nH]1 + [H] | 113.2
cyano: CCc1nc2ccc(C#N)cc2[nH]1 | CCc1nc2c[c]c(C#N)cc2[nH]1 + [H] | 114.8
ethyl: CCc1ccc2nc(CC)[nH]c2c1 | CCc1[c]cc2nc(CC)[nH]c2c1 + [H] | 112.9
amino: CCc1nc2ccc(N)cc2[nH]1 | CCc1nc2c[c]c(N)cc2[nH]1 + [H] | 113.5
dimethylamino: CCc1nc2ccc(N(C)C)cc2[nH]1 | CCc1nc2c[c]c(N(C)C)cc2[nH]1 + [H] | 111.2
methoxycarbonyl: CCc1nc2ccc(C(=O)OC)cc2[nH]1 | CCc1nc2c[c]c(C(=O)OC)cc2[nH]1 + [H] | 113.9
methoxy: CCc1nc2ccc(OC)cc2[nH]1 | CCc1nc2c[c]c(OC)cc2[nH]1 + [H] | 113.2
cyclopropyl: CCc1nc2ccc(C3CC3)cc2[nH]1 | CCc1nc2c[c]c(C3CC3)cc2[nH]1 + [H] | 112.3

2-thienyl: COC(=O)C(c1ccccc1)c1cccs1 | COC(=O)C(c1[c]cccc1)c1cccs1 + [H] | 112.8
carboxy: COC(=O)C(C(=O)O)c1ccccc1 | COC(=O)C(C(=O)O)c1[c]cccc1 + [H] | 113.5
acetoxy: COC(=O)C(OC(C)=O)c1ccccc1 | COC(=O)C(OC(C)=O)c1[c]cccc1 + [H] | 113.3
acetamido: COC(=O)C(NC(C)=O)c1ccccc1 | COC(=O)C(NC(C)=O)c1[c]cccc1 + [H] | 113.5
H: COC(=O)Cc1ccccc1 | COC(=O)Cc1[c]cccc1 + [H] | 113.0
4-fluorophenyl: COC(=O)C(c1ccccc1)c1ccc(F)cc1 | COC(=O)C(c1[c]cccc1)c1ccc(F)cc1 + [H] | 112.8

fluoro: COC(=O)c1cccc(F)c1 | CO[C]=O + Fc1c[c]ccc1 | 107.5
acetyl: COC(=O)c1cccc(C(C)=O)c1 | CO[C]=O + CC(=O)c1c[c]ccc1 | 107.9
cyano: COC(=O)c1cccc(C#N)c1 | CO[C]=O + N#Cc1c[c]ccc1 | 107.7
methyl: COC(=O)c1cccc(C)c1 | CO[C]=O + Cc1c[c]ccc1 | 107.7
trifluoromethyl: COC(=O)c1cccc(C(F)(F)F)c1 | CO[C]=O + FC(F)(F)c1c[c]ccc1 | 107.8
carbamoyl: COC(=O)c1cccc(C(N)=O)c1 | CO[C]=O + NC(=O)c1c[c]ccc1 | 108.2
isopropyl: COC(=O)c1cccc(C(C)C)c1 | CO[C]=O + CC(C)c1c[c]ccc1 | 107.8
nitro: COC(=O)c1cccc([N+](=O)[O-])c1 | CO[C]=O + O=[N+]([O-])c1c[c]ccc1 | 107.7
mercapto: COC(=O)c1cccc(S)c1 | CO[C]=O + Sc1c[c]ccc1 | 107.6
phenyl: COC(=O)c1cccc(-c2ccccc2)c1 | CO[C]=O + [c]1cccc(-c2ccccc2)c1 | 107.8
benzyl: COC(=O)c1cccc(Cc2ccccc2)c1 | CO[C]=O + [c]1cccc(Cc2ccccc2)c1 | 107.8
methylsulfonyl: COC(=O)c1cccc(S(C)(=O)=O)c1 | CO[C]=O + CS(=O)(=O)c1c[c]ccc1 | 107.6